**Vibrations (calculated, gas phase, harmonic)**

O=C(O)C/C=C/C=N/c1ccncc1, C10H10N2O2:

Harmonic vibrations (cm^-1): 26, 30, 41, 67, 88, 156, 182, 213, 253, 327, 355, 391, 431, 458, 521, 538, 583, 617, 645, 667, 675, 754, 810, 843, 863, 872, 899, 960, 975, 988, 1002, 1006, 1016, 1080, 1101, 1110, 1154, 1184, 1219, 1231, 1253, 1262, 1282, 1315, 1325, 1354, 1388, 1426, 1444, 1457, 1525, 1604, 1636, 1670, 1713, 1821, 3035, 3039, 3112, 3171, 3172, 3177, 3179, 3200, 3211, 3769
Zero-point energy: 5.075 eV
Entropy at 298.15 K (vibrations below 60 cm^-1 counted as 60): 479.3 J/(mol K)
Rotational constants (GHz): 2.784, 0.193, 0.183

O=C(O)C/C=C/C=N\c1ccncc1, C10H10N2O2:

Harmonic vibrations (cm^-1): 11, 24, 33, 60, 84, 145, 173, 213, 280, 327, 361, 385, 473, 511, 522, 545, 565, 633, 656, 676, 682, 762, 807, 815, 861, 871, 898, 958, 970, 975, 1002, 1006, 1008, 1081, 1100, 1104, 1148, 1170, 1218, 1225, 1246, 1255, 1285, 1320, 1331, 1355, 1408, 1433, 1444, 1456, 1522, 1601, 1636, 1676, 1709, 1822, 3038, 3110, 3118, 3167, 3171, 3173, 3176, 3203, 3205, 3768
Zero-point energy: 5.081 eV
Entropy at 298.15 K (vibrations below 60 cm^-1 counted as 60): 479.8 J/(mol K)
Rotational constants (GHz): 1.462, 0.260, 0.243

O=C(O)C/C=C\C=N/c1ccncc1, C10H10N2O2:

Harmonic vibrations (cm^-1): 12, 21, 30, 45, 75, 142, 189, 231, 235, 367, 386, 419, 472, 497, 511, 569, 575, 638, 654, 675, 699, 757, 766, 807, 859, 870, 906, 956, 964, 974, 1002, 1006, 1011, 1021, 1082, 1101, 1141, 1168, 1222, 1234, 1248, 1254, 1276, 1300, 1356, 1387, 1421, 1444, 1451, 1462, 1522, 1601, 1634, 1664, 1699, 1824, 3041, 3119, 3140, 3172, 3174, 3179, 3196, 3201, 3207, 3770
Zero-point energy: 5.085 eV
Entropy at 298.15 K (vibrations below 60 cm^-1 counted as 60): 478.5 J/(mol K)
Rotational constants (GHz): 2.146, 0.235, 0.226